## Heats of reaction, computed (isolated molecules, 298.15 K, machine-learned potential, ±0.7 kcal/mol)

reaction: type | reaction enthalpy (kcal/mol) | ΔG (kcal/mol)
- C=Cc1cc2ccc(OC)cc2o1 + BrBr (bromine) ⇌ COc1ccc2cc(C(Br)CBr)oc2c1: addition of bromine to the C=C bond | -24.6 | -13.0
- C=Cc1cc2ccc(OC)cc2o1 + Cl (hydrogen chloride) ⇌ COc1ccc2cc(C(C)Cl)oc2c1: addition of hydrogen chloride to the C=C bond | -11.9 | -1.4
- C=Cc1cc2ccc(OC)cc2o1 + O[N+](=O)[O-] (nitric acid) ⇌ C=Cc1oc2cc(OC)ccc2c1[N+](=O)[O-] + O (water): nitration of the aromatic ring with nitric acid | -28.1 | -26.6
- C=Cc1cc2ccc(OC)cc2o1 + [H][H] (hydrogen) ⇌ CCc1cc2ccc(OC)cc2o1: hydrogenation of the C=C bond | -27.4 | -19.0
- C=Cc1cc2ccc(OC)cc2o1 + ClCl (chlorine) ⇌ C=Cc1cc2cc(Cl)c(OC)cc2o1 + Cl (hydrogen chloride): chlorination of the aromatic ring | -27.0 | -26.5
- C=Cc1cc2ccc(OC)cc2o1 + C (methane) ⇌ C=C (ethylene) + COc1ccc2cc(C)oc2c1: exchange of groups with methane | 7.6 | 6.4
- C=Cc1cc2ccc(OC)cc2o1 + Cl (hydrogen chloride) ⇌ COc1ccc2cc(CCCl)oc2c1: addition of hydrogen chloride to the C=C bond | -11.4 | -1.2
- C=Cc1cc2ccc(OC)cc2o1 + Br (hydrogen bromide) ⇌ COc1ccc2cc(CCBr)oc2c1: addition of hydrogen bromide to the C=C bond | -13.6 | -3.2
- CC(=O)Nc1coc(C)n1 + O[N+](=O)[O-] (nitric acid) ⇌ CC(=O)Nc1nc(C)oc1[N+](=O)[O-] + O (water): nitration of the aromatic ring with nitric acid | -22.7 | -20.7
- CC(=O)Nc1coc(C)n1 + ClCl (chlorine) ⇌ CC(=O)Nc1nc(C)oc1Cl + Cl (hydrogen chloride): chlorination of the aromatic ring | -20.9 | -20.6
- CC(=O)Nc1coc(C)n1 + ClCl (chlorine) ⇌ CC(=O)Nc1coc(CCl)n1 + Cl (hydrogen chloride): chlorination of a saturated carbon | -23.7 | -23.0
- CC(=O)Nc1coc(C)n1 + O (water) ⇌ CC(=O)O (acetic acid) + Cc1nc(N)co1: hydrolysis of the C(=O)-N bond | 5.0 | 3.5
- CC(=O)Nc1coc(C)n1 + C (methane) ⇌ CC (ethane) + Cc1nc(NC=O)co1: exchange of groups with methane | 9.0 | 8.8
- CC(=O)Nc1coc(C)n1 + ClCl (chlorine) ⇌ Cc1nc(NC(=O)CCl)co1 + Cl (hydrogen chloride): chlorination of a saturated carbon | -26.4 | -25.4
- CC(=O)CC(=C=O)CS(C)=O + ClCl (chlorine) ⇌ CC(=O)C(Cl)C(=C=O)CS(C)=O + Cl (hydrogen chloride): chlorination of a saturated carbon | -29.1 | -28.8
- CC(=O)CC(=C=O)CS(C)=O + [H][H] (hydrogen) ⇌ CC(O)CC(=C=O)CS(C)=O: hydrogenation of the C=O bond | -16.7 | -7.1
- CC(=O)CC(=C=O)CS(C)=O + C#N (hydrogen cyanide) ⇌ CS(=O)CC(=C=O)CC(C)(O)C#N: addition of hydrogen cyanide to the carbonyl group | -13.4 | -1.3
- CC(=O)CC(=C=O)CS(C)=O + NO (hydroxylamine) ⇌ CC(CC(=C=O)CS(C)=O)=NO + O (water): oxime formation | -9.1 | -7.5
- CC(=O)CC(=C=O)CS(C)=O + C (methane) ⇌ CC=O (acetaldehyde) + CCC(=C=O)CS(C)=O: exchange of groups with methane | 10.9 | 8.2
- CC(=O)CC(=C=O)CS(C)=O + ClCl (chlorine) ⇌ CS(=O)CC(=C=O)CC(=O)CCl + Cl (hydrogen chloride): chlorination of a saturated carbon | -27.2 | -26.1
- CC(=O)CC(=C=O)CS(C)=O + O (water) ⇌ CS(=O)CC(=C=O)CC(C)(O)O: hydration of the carbonyl group | -8.5 | 4.2
- CC(=O)CC(=C=O)CS(C)=O + C (methane) ⇌ CC(=C=O)CS(C)=O + CC(C)=O (acetone): exchange of groups with methane | 3.8 | 0.8
- C=CC(CCl)OCC=CC(=O)O + CO (methanol) ⇌ C=CC(CCl)OCC=CC(=O)OC + O (water): esterification with methanol | -3.9 | -2.6
- C=CC(CCl)OCC=CC(=O)O + ClCl (chlorine) ⇌ C=CC(Cl)(CCl)OCC=CC(=O)O + Cl (hydrogen chloride): chlorination of a saturated carbon | -31.0 | -29.8
- C=CC(CCl)OCC=CC(=O)O + O (water) ⇌ O=C(O)C=CCOC(CCl)CCO: addition of water to the C=C bond | -9.6 | 1.3
- C=CC(CCl)OCC=CC(=O)O + ClCl (chlorine) ⇌ C=CC(OCC=CC(=O)O)C(Cl)Cl + Cl (hydrogen chloride): chlorination of a saturated carbon | -25.2 | -24.5
- C=CC(CCl)OCC=CC(=O)O + Br (hydrogen bromide) ⇌ C=CC(CCl)OCC(Br)CC(=O)O: addition of hydrogen bromide to the C=C bond | -16.2 | -5.0
- C=CC(CCl)OCC=CC(=O)O + C=CC=C (1,3-butadiene) ⇌ C=CC(CCl)OCC1CC=CCC1C(=O)O: Diels-Alder reaction with 1,3-butadiene | -38.8 | -23.9
- C=CC(CCl)OCC=CC(=O)O + Cl (hydrogen chloride) ⇌ C=CC(CCl)OCC(Cl)CC(=O)O: addition of hydrogen chloride to the C=C bond | -14.0 | -3.3
- C=CC(CCl)OCC=CC(=O)O + Cl (hydrogen chloride) ⇌ C=CC(CCl)OCCC(Cl)C(=O)O: addition of hydrogen chloride to the C=C bond | -10.8 | 0.2